Calculated tautomers (isolated molecules, 298.15 K, ±0.2 to 0.9 kcal/mol)

| tautomer A | tautomer B | ΔH (A to B) (kcal/mol) | ΔG (A to B) (kcal/mol) | B at equilibrium (%) |
| --- | --- | --- | --- | --- |
| N=C1C(CN=O)=C(C(F)(F)F)C(C=O)=CC1C(F)(F)F | Nc1c(C(F)(F)F)cc(C=O)c(C(F)(F)F)c1C=NO | -47.0 | -46.5 | >99 |
| N=C1C(C(F)(F)F)=CC(=CO)C(C(F)(F)F)=C1CN=O | Nc1c(C(F)(F)F)cc(C=O)c(C(F)(F)F)c1C=NO | -42.4 | -42.5 | >99 |
| NC1=C(C(F)(F)F)CC(C=O)=C(C(F)(F)F)C1=CN=O | Nc1c(C(F)(F)F)cc(C=O)c(C(F)(F)F)c1C=NO | -43.1 | -42.9 | >99 |
| N=C1C(C(F)(F)F)=CC(=CO)C(C(F)(F)F)=C1C=NO | Nc1c(C(F)(F)F)cc(C=O)c(C(F)(F)F)c1C=NO | -29.1 | -29.1 | >99 |
| OC1=C(c2ccc(F)cc2)CO1 | O=C1OCC1c1ccc(F)cc1 | -26.4 | -25.7 | >99 |
| COC(O)=C(C)CN | COC(=O)C(C)CN | -23.0 | -23.0 | >99 |
| N=C(S)NCl | NC(=S)NCl | -13.1 | -13.0 | >99 |
| NC(S)=NCl | NC(=S)NCl | -2.7 | -2.5 | 98 |
| N=C(O)c1ccco1 | NC(=O)c1ccco1 | -11.8 | -12.5 | >99 |
| OC(=NC1CC2CCCC2N1)N1CCCc2ccccc21 | O=C(NC1CC2CCCC2N1)N1CCCc2ccccc21 | -13.0 | -13.8 | >99 |
| CC(C)(C)CN=C(O)CS | CC(C)(C)CNC(=O)CS | -14.5 | -14.7 | >99 |
| CC(C)(C)CNC(O)C=S | CC(C)(C)CNC(=O)CS | -31.7 | -32.0 | >99 |
| CC(C)(C)CNC(O)=CS | CC(C)(C)CNC(=O)CS | -20.8 | -21.4 | >99 |